## Heats of reaction (computed, isolated molecules, 298.15 K, machine-learned potential, ±0.7 kcal/mol)

reaction,ΔH (kcal/mol),Gibbs energy of reaction (kcal/mol),log10 K
CCC1CCCC(O)O1 → CCC1CCC=CO1 + O,14.0,2.3,-1.7
CCC1CCCC(O)O1 + ClCl → CCC1(Cl)CCCC(O)O1 + Cl,-34.5,-33.6,24.7
CCC1CCCC(O)O1 + ClCl → CCC1CCC(Cl)C(O)O1 + Cl,-29.6,-28.9,21.2
CCC1CCCC(O)O1 → CCC1CCCC(=O)O1 + [H][H],8.3,-1.1,0.8
CCC1CCCC(OC(C)=O)O1 + C → CC + CCC1CCCC(OC=O)O1,10.0,9.8,-7.2
CCC1CCCC(OC(C)=O)O1 + C → CC + CC(=O)OC1CCCC(C)O1,2.7,1.8,-1.3
CCC1CCCC(OC(C)=O)O1 + ClCl → CC(=O)OC1CCCC(CCCl)O1 + Cl,-28.0,-27.2,20.0
CCC1CCCC(OC(C)=O)O1 + O → CC(=O)O + CCC1CCCC(O)O1,0.9,-0.4,0.3
CCC1CCCC(OC)O1 + ClCl → COC1CCCC(C(C)Cl)O1 + Cl,-31.0,-30.2,22.2
CCC1CCCC(OC)O1 + ClCl → CCC1CC(Cl)CC(OC)O1 + Cl,-31.9,-31.4,23.0
CCC1CCCC(OC)O1 + C → CC + COC1CCCC(C)O1,2.8,2.0,-1.4